## Computed enthalpies of homolysis (gas phase, 298.15 K, ±0.02 eV)

### CP(C)(=O)C1CCCC1C=O

bond,radicals formed,enthalpy of homolysis (eV)
C-H,[CH2]P(C)(=O)C1CCCC1C=O + [H] (hydrogen atom),4.466
C-H,CP(C)(=O)C1C[CH]CC1C=O + [H] (hydrogen atom),4.269
C-H,CP(C)(=O)C1CC[CH]C1C=O + [H] (hydrogen atom),4.240
C-H,CP(C)(=O)C1[CH]CCC1C=O + [H] (hydrogen atom),4.230
C-H,CP(C)(=O)[C]1CCCC1C=O + [H] (hydrogen atom),4.109
C-H,CP(C)(=O)C1CCCC1[C]=O + [H] (hydrogen atom),3.896
C-P,[CH3] (methyl radical) + C[P](=O)C1CCCC1C=O,3.774
C-H,CP(C)(=O)C1CCC[C]1C=O + [H] (hydrogen atom),3.720
C-P,C[P](C)=O + O=CC1[CH]CCC1,3.631
C-C,CP(C)(=O)C1[CH]CCC1 + [CH]=O (formyl radical),3.538

### CP(C)(=O)C1CCCC1CO

bond,radicals formed,enthalpy of homolysis (eV)
O-H,CP(C)(=O)C1CCCC1C[O] + [H] (hydrogen atom),4.687
C-H,[CH2]P(C)(=O)C1CCCC1CO + [H] (hydrogen atom),4.467
C-O,[CH2]C1CCCC1P(C)(C)=O + [OH] (hydroxyl radical),4.289
C-H,CP(C)(=O)C1CC[CH]C1CO + [H] (hydrogen atom),4.222
C-H,CP(C)(=O)C1C[CH]CC1CO + [H] (hydrogen atom),4.183
C-H,CP(C)(=O)C1[CH]CCC1CO + [H] (hydrogen atom),4.166
C-H,CP(C)(=O)C1CCC[C]1CO + [H] (hydrogen atom),4.113
C-H,CP(C)(=O)C1CCCC1[CH]O + [H] (hydrogen atom),4.050
C-H,CP(C)(=O)[C]1CCCC1CO + [H] (hydrogen atom),4.043
C-P,[CH3] (methyl radical) + C[P](=O)C1CCCC1CO,3.816
C-C,CP(C)(=O)C1[CH]CCC1 + [CH2]O,3.793
C-P,C[P](C)=O + OCC1[CH]CCC1,3.766

### CP(C)(=O)C1CCCC1Cc1ccccc1

bond,radicals formed,enthalpy of homolysis (eV)
C-H,CP(C)(=O)C1CCCC1Cc1cc[c]cc1 + [H] (hydrogen atom),4.900
C-H,CP(C)(=O)C1CCCC1Cc1c[c]ccc1 + [H] (hydrogen atom),4.882
C-H,CP(C)(=O)C1CCCC1Cc1[c]cccc1 + [H] (hydrogen atom),4.882
C-C,[CH2]C1CCCC1P(C)(C)=O + [c]1ccccc1 (phenyl radical),4.550
C-H,[CH2]P(C)(=O)C1CCCC1Cc1ccccc1 + [H] (hydrogen atom),4.467
C-H,CP(C)(=O)C1C[CH]CC1Cc1ccccc1 + [H] (hydrogen atom),4.297
C-H,CP(C)(=O)C1CC[CH]C1Cc1ccccc1 + [H] (hydrogen atom),4.233
C-H,CP(C)(=O)C1[CH]CCC1Cc1ccccc1 + [H] (hydrogen atom),4.173
C-H,CP(C)(=O)[C]1CCCC1Cc1ccccc1 + [H] (hydrogen atom),4.146
C-H,CP(C)(=O)C1CCC[C]1Cc1ccccc1 + [H] (hydrogen atom),4.103
C-H,CP(C)(=O)C1CCCC1[CH]c1ccccc1 + [H] (hydrogen atom),3.925
C-P,[CH3] (methyl radical) + C[P](=O)C1CCCC1Cc1ccccc1,3.749
C-P,C[P](C)=O + [CH]1CCCC1Cc1ccccc1,3.663
C-C,CP(C)(=O)C1[CH]CCC1 + [CH2]c1ccccc1 (benzyl radical),3.289

### CS(=O)(=O)C1CCCC1C#N

bond,radicals formed,enthalpy of homolysis (eV)
C-C,CS(=O)(=O)C1[CH]CCC1 + [C]#N,5.079
C-H,[CH2]S(=O)(=O)C1CCCC1C#N + [H] (hydrogen atom),4.534
C-H,CS(=O)(=O)C1CC[CH]C1C#N + [H] (hydrogen atom),4.382
C-H,CS(=O)(=O)[C]1CCCC1C#N + [H] (hydrogen atom),4.246
C-H,CS(=O)(=O)C1C[CH]CC1C#N + [H] (hydrogen atom),4.243
C-H,CS(=O)(=O)C1[CH]CCC1C#N + [H] (hydrogen atom),4.221
C-H,CS(=O)(=O)C1CCC[C]1C#N + [H] (hydrogen atom),3.835
C-S,[CH3] (methyl radical) + N#CC1CCCC1[S](=O)=O,3.183
C-S,C[S](=O)=O + N#CC1[CH]CCC1,3.052